# Deprotonation enthalpies (calculated, isolated molecules, 298.15 K, from a machine-learned potential, ±2 kJ/mol)

## COC(=O)C1CCN(c2ccccc2)C(=O)C1

ion formed	atom	deprotonation enthalpy (kJ/mol)
COC(=O)[C-]1CCN(c2ccccc2)C(=O)C1	C	1507
COC(=O)C1[CH-]C(=O)N(c2ccccc2)CC1	C	1511

## O=CC1CCC(c2ccccc2)C1

ion formed	atom	deprotonation enthalpy (kJ/mol)
O=C[C-]1CCC(c2ccccc2)C1	C	1512

## CS(=O)(=O)c1nccc(CN)n1

ion formed	atom	deprotonation enthalpy (kJ/mol)
[CH2-]S(=O)(=O)c1nccc(CN)n1	C	1519

## CSBCC=O

ion formed	atom	deprotonation enthalpy (kJ/mol)
CSB[CH-]C=O	C	1400

## CP(C)C(O)(C#N)CCC#N

ion formed	atom	deprotonation enthalpy (kJ/mol)
CP(C)C([O-])(C#N)CCC#N	O	1410
CP(C)C(O)(C#N)C[CH-]C#N	C	1465

## CS(=O)CCC1CC1

ion formed	atom	deprotonation enthalpy (kJ/mol)
[CH2-]S(=O)CCC1CC1	C	1567
CS(=O)[CH-]CC1CC1	C	1576

## CSCC(=O)CO

ion formed	atom	deprotonation enthalpy (kJ/mol)
CS[CH-]C(=O)CO	C	1452
CSCC(=O)[CH-]O	C	1490
CSCC(=O)C[O-]	O	1515

## CS(=O)(=O)c1cccc2cc(C(F)(F)F)[nH]c12

ion formed	atom	deprotonation enthalpy (kJ/mol)
CS(=O)(=O)c1cccc2cc(C(F)(F)F)[n-]c12	N	1372
[CH2-]S(=O)(=O)c1cccc2cc(C(F)(F)F)[nH]c12	C	1485